**Calculated conformers (isolated molecules, atoms numbered as in the SMILES, hydrogens last, machine-learned potential, ±0.1 kcal/mol)**

COc1cnnc2cc(Cc3cnoc3P(C)C)c(NN)cc12

conformer	shape	ΔE (kcal/mol)
1	C1-O2-C3-C4 -1°; C8-C9-C10-C11 -106°; C9-C10-C11-C12 65°; O14-C15-P16-C17 53°; C9-C19-N20-N21 167°	0.00
2	C1-O2-C3-C4 1°; C8-C9-C10-C11 112°; C9-C10-C11-C12 127°; O14-C15-P16-C17 16°; C9-C19-N20-N21 168°	0.88
3	C1-O2-C3-C4 0°; C8-C9-C10-C11 110°; C9-C10-C11-C12 165°; O14-C15-P16-C17 97°; C9-C19-N20-N21 165°	1.39
4	C1-O2-C3-C4 -1°; C8-C9-C10-C11 94°; C9-C10-C11-C12 72°; O14-C15-P16-C17 45°; C9-C19-N20-N21 -165°	2.15
5	C1-O2-C3-C4 1°; C8-C9-C10-C11 91°; C9-C10-C11-C12 53°; O14-C15-P16-C17 -50°; C9-C19-N20-N21 163°	3.22

COc1cnnc2nncnc12

conformer	shape	ΔE (kcal/mol)
1	C1-O2-C3-C4 0°	0.00
2	C1-O2-C3-C4 -180°	1.75

COc1cnncc1C#Cc1cc(C=O)nc2c(Cl)c(C#N)[nH]c12

conformer	shape	ΔE (kcal/mol)
1	C1-O2-C3-C4 0°; C12-C13-C14-O15 0°	0.00
2	C1-O2-C3-C4 -1°; C12-C13-C14-O15 0°	3.00
3	C1-O2-C3-C4 0°; C12-C13-C14-O15 -1°	3.00

COc1cnncc1C(=O)O

conformer	shape	ΔE (kcal/mol)
1	C1-O2-C3-C4 1°; C7-C8-C9-O10 1°; C8-C9-O11-H17 0°	0.00
2	C1-O2-C3-C4 1°; C7-C8-C9-O10 9°; C8-C9-O11-H17 179°	0.46
3	C1-O2-C3-C4 0°; C7-C8-C9-O10 -165°; C8-C9-O11-H17 -178°	0.58

COc1cnncc1CCO

conformer	shape	ΔE (kcal/mol)
1	C1-O2-C3-C4 -1°; C7-C8-C9-C10 -98°; C8-C9-C10-O11 64°; C9-C10-O11-H21 -66°	0.00
2	C1-O2-C3-C4 2°; C7-C8-C9-C10 97°; C8-C9-C10-O11 -66°; C9-C10-O11-H21 173°	0.64
3	C1-O2-C3-C4 2°; C7-C8-C9-C10 105°; C8-C9-C10-O11 81°; C9-C10-O11-H21 -36°	0.64
4	C1-O2-C3-C4 -1°; C7-C8-C9-C10 -101°; C8-C9-C10-O11 -179°; C9-C10-O11-H21 -180°	0.77
5	C1-O2-C3-C4 -1°; C7-C8-C9-C10 -100°; C8-C9-C10-O11 179°; C9-C10-O11-H21 67°	0.80

COc1cnncc1OC(F)(F)F

conformer	shape	ΔE (kcal/mol)
1	C1-O2-C3-C4 -1°; C7-C8-O9-C10 86°; C8-O9-C10-F11 54°	0.00
2	C1-O2-C3-C4 0°; C7-C8-O9-C10 0°; C8-O9-C10-F11 61°	0.28
3	C1-O2-C3-C4 0°; C7-C8-O9-C10 -124°; C8-O9-C10-F11 18°	1.33
4	C1-O2-C3-C4 160°; C7-C8-O9-C10 84°; C8-O9-C10-F11 56°	1.70